**Tautomeric equilibria (computed, gas phase, 298.15 K, ±0.3 to 0.7 kcal/mol)**

{"tautomer_a": "O=C(N=c1cc[nH]cn1)Nc1ccccc1", "tautomer_b": "O=C(Nc1ccccc1)Nc1ccncn1", "delta_h_a_to_b_kcal_per_mol": -19.2, "delta_g_a_to_b_kcal_per_mol": -18.9, "b_at_equilibrium": ">99"}
{"tautomer_a": "OC(=Nc1ccccc1)N=c1ccnc[nH]1", "tautomer_b": "O=C(Nc1ccccc1)Nc1ccncn1", "delta_h_a_to_b_kcal_per_mol": -20.0, "delta_g_a_to_b_kcal_per_mol": -20.1, "b_at_equilibrium": ">99"}
{"tautomer_a": "OC(=Nc1ccncn1)Nc1ccccc1", "tautomer_b": "O=C(Nc1ccccc1)Nc1ccncn1", "delta_h_a_to_b_kcal_per_mol": -8.9, "delta_g_a_to_b_kcal_per_mol": -9.3, "b_at_equilibrium": ">99"}
{"tautomer_a": "OC(=Nc1ccccc1)N=c1cc[nH]cn1", "tautomer_b": "O=C(Nc1ccccc1)Nc1ccncn1", "delta_h_a_to_b_kcal_per_mol": -32.6, "delta_g_a_to_b_kcal_per_mol": -32.5, "b_at_equilibrium": ">99"}
{"tautomer_a": "C=C(O)Oc1cccnc1Cl", "tautomer_b": "CC(=O)Oc1cccnc1Cl", "delta_h_a_to_b_kcal_per_mol": -25.1, "delta_g_a_to_b_kcal_per_mol": -25.6, "b_at_equilibrium": ">99"}
{"tautomer_a": "N=C(O)C(F)Cl", "tautomer_b": "NC(=O)C(F)Cl", "delta_h_a_to_b_kcal_per_mol": -12.1, "delta_g_a_to_b_kcal_per_mol": -12.6, "b_at_equilibrium": ">99"}
{"tautomer_a": "NC(O)=C(F)Cl", "tautomer_b": "NC(=O)C(F)Cl", "delta_h_a_to_b_kcal_per_mol": -26.1, "delta_g_a_to_b_kcal_per_mol": -26.2, "b_at_equilibrium": ">99"}